Isomers, computed (isolated molecules, 298.15 K)

C18H24N6 (±0.015 eV):

isomer	ΔH relative to the lowest isomer listed (eV)
C=CN(C)[C@]1(C/C=N\c2ccccc2)c2nn[nH]c2C[C@@H]1N(C)C	0.120
C=CN(C)[C@]1(C/C=N/c2ccccc2)c2nn[nH]c2C[C@@H]1N(C)C	0.007
C=CN(C)[C@]1(C/C=N/c2ccccc2)c2nn[nH]c2C[C@H]1N(C)C	0.000
C=CN(C)[C@]1(C/C=N\c2ccccc2)c2nn[nH]c2C[C@H]1N(C)C	0.141

C10H12F2N2O (±0.03 eV):

isomer	ΔH relative to the lowest isomer listed (eV)
Nc1ccc(CN(C=O)CC(F)F)cc1	0.184
N[C@H](CF)C(=O)NCc1ccc(F)cc1	0.256
Cc1c(C(=O)NCN)cccc1C(F)F	0.000
CN(C)c1cccc(C(F)F)c1C(N)=O	0.345
N#CC(F)(F)[C@]1(C#N)CC[C@@H](CCO)C1	1.435

C8H6BrCl (±0.02 eV):

isomer	ΔH relative to the lowest isomer listed (eV)
Clc1ccc(/C=C/Br)cc1	0.001
C=Cc1cc(Cl)ccc1Br	0.025
Clc1cccc(/C=C/Br)c1	0.000

C6H9NO2 (±0.008 eV):

isomer	ΔH relative to the lowest isomer listed (eV)
CC(=O)[C@@H]1N[C@@H]1C(C)=O	0.144
CC(=O)[C@H]1N[C@@H]1C(C)=O	0.000

C9H10BrN5O2S (±0.012 eV):

isomer	ΔH relative to the lowest isomer listed (eV)
NC(=O)[C@]12CCS[C@H]1[C@H](/N=C\c1nnno1)[C@H]2Br	0.020
NC(=O)[C@]12CCS[C@@H]1[C@H](/N=C/c1nnno1)[C@@H]2Br	1.176
NC(=O)[C@]12CCS[C@H]1[C@H](/N=C\c1nnno1)[C@@H]2Br	0.054
NC(=O)[C@]12CCS[C@H]1[C@@H](/N=C\c1nnno1)[C@H]2Br	0.000

C9H19NO (±0.02 eV):

isomer	ΔH relative to the lowest isomer listed (eV)
CC(=O)NC(C)(C)CC(C)C	0.011
CC(C)CNC(=O)CC(C)C	0.000

C6H9FN2O3 (±0.02 eV):

isomer	ΔH relative to the lowest isomer listed (eV)
C=CC[C@H](C(=O)NCF)[N+](=O)[O-]	2.004
CC(=O)N/C=N\OC(=O)CCF	0.000
CC(=O)NCC(=O)O/N=C\CF	0.381

C16H16N2O2S2 (±0.04 eV):

isomer	ΔH relative to the lowest isomer listed (eV)
Cc1cccc(N(C)CS(=O)(=O)c2cccc3nscc23)c1	0.705
O=C(Nc1ccnc2ccccc12)[C@]12CCCS[C@H]1OSC2	0.000